Conformers (calculated, gas phase, atoms numbered as in the SMILES, hydrogens last, from a machine-learned potential, ±0.4 kJ/mol)

**COc1ccccc1C(=O)[C@H]1[C@H](Cl)NCN[C@@H]1S**

conformer: shape | energy above the lowest (kJ/mol)
1: C1-O2-C3-C4 -6°; C7-C8-C9-O10 25°; C8-C9-C11-C12 117°; N16-C17-S18-H33 86°; C9 on C11 equatorial; Cl13 on C12 equatorial; S18 on C17 equatorial | 0.0
2: C1-O2-C3-C4 -3°; C7-C8-C9-O10 27°; C8-C9-C11-C12 105°; N16-C17-S18-H33 153°; C9 on C11 equatorial; Cl13 on C12 equatorial; S18 on C17 equatorial | 0.8
3: C1-O2-C3-C4 -4°; C7-C8-C9-O10 132°; C8-C9-C11-C12 131°; N16-C17-S18-H33 163°; C9 on C11 equatorial; Cl13 on C12 equatorial; S18 on C17 equatorial | 4.5
4: C1-O2-C3-C4 -2°; C7-C8-C9-O10 -137°; C8-C9-C11-C12 107°; N16-C17-S18-H33 156°; C9 on C11 equatorial; Cl13 on C12 equatorial; S18 on C17 equatorial | 5.8
5: C1-O2-C3-C4 3°; C7-C8-C9-O10 19°; C8-C9-C11-C12 122°; N16-C17-S18-H33 -59° | 12.9

**CS[C@@]1(/C=C\P(C)C)O[C@@H](C=O)S[C@]1(B(O)O)[N+](=O)[O-]**

1: C1-S2-C3-C4 -59°; S2-C3-C4-C5 -41°; C4-C5-P6-C7 -149°; O9-C10-C11-O12 -52°; S13-C14-B15-O16 130° | 0.0
2: C1-S2-C3-C4 -53°; S2-C3-C4-C5 104°; C4-C5-P6-C7 85°; O9-C10-C11-O12 164°; S13-C14-B15-O16 10° | 0.1
3: C1-S2-C3-C4 -60°; S2-C3-C4-C5 111°; C4-C5-P6-C7 83°; O9-C10-C11-O12 -50°; S13-C14-B15-O16 -154°; hydrogen bond O16-H···O19 1.87 Å | 1.5
4: C1-S2-C3-C4 -52°; S2-C3-C4-C5 -62°; C4-C5-P6-C7 113°; O9-C10-C11-O12 170°; S13-C14-B15-O16 57°; hydrogen bond O17-H···O19 1.89 Å | 9.2
5: C1-S2-C3-C4 -72°; S2-C3-C4-C5 100°; C4-C5-P6-C7 -131°; O9-C10-C11-O12 -147°; S13-C14-B15-O16 -125° | 43.5

**CS[C@@]1(/C=C\P(C)C)O[C@H](C=O)S[C@@]1(B(O)O)[N+](=O)[O-]**

1: C1-S2-C3-C4 -57°; S2-C3-C4-C5 104°; C4-C5-P6-C7 -171°; O9-C10-C11-O12 142°; S13-C14-B15-O16 83° | 0.0
2: C1-S2-C3-C4 -59°; S2-C3-C4-C5 110°; C4-C5-P6-C7 87°; O9-C10-C11-O12 153°; S13-C14-B15-O16 155°; hydrogen bond O16-H···O20 1.96 Å | 3.9
3: C1-S2-C3-C4 -54°; S2-C3-C4-C5 124°; C4-C5-P6-C7 -79°; O9-C10-C11-O12 146°; S13-C14-B15-O16 -78° | 22.1
4: C1-S2-C3-C4 -66°; S2-C3-C4-C5 125°; C4-C5-P6-C7 -78°; O9-C10-C11-O12 143°; S13-C14-B15-O16 -59° | 22.3